Conformers (computed, isolated molecules, atoms numbered as in the SMILES, hydrogens last, from a machine-learned potential, ±0.1 kcal/mol):

CSc1nc2ccc(C(N)=O)cc2[nH]1:

conformer: shape | ΔE (kcal/mol)
1: C1-S2-C3-N4 -2°; C7-C8-C9-N10 -16°; C8-C9-N10-H20 -171° | 0.00
2: C1-S2-C3-N4 2°; C7-C8-C9-N10 159°; C8-C9-N10-H20 -26° | 0.97

CSc1nc2ccc(CO)cc2[nH]1:

1: C1-S2-C3-N4 -3°; C7-C8-C9-O10 136°; C8-C9-O10-H21 -55° | 0.00
2: C1-S2-C3-N4 -1°; C7-C8-C9-O10 52°; C8-C9-O10-H21 52° | 0.17
3: C1-S2-C3-N4 0°; C7-C8-C9-O10 177°; C8-C9-O10-H21 179° | 0.79
4: C1-S2-C3-N4 -1°; C7-C8-C9-O10 41°; C8-C9-O10-H21 -169° | 1.59